**Geometry (calculated, gas phase, Å, at the energy minimum)**

10
C2H5FN2
N -0.405 -0.802 0.114
H -1.990 0.565 0.295
C 0.405 0.155 -0.644
H 1.526 0.844 0.897
C -1.529 -0.403 0.476
F -2.333 -1.196 1.183
H -0.128 1.098 -0.799
H 0.593 -0.290 -1.618
N 1.670 0.442 -0.019
H 2.190 -0.415 0.115

Structure: NC/N=C/F